# Computed geometry (isolated molecules, Å, at the energy minimum)

## C[C@@H]1CCC[C@H]1C=[N+]=[N-], C7H12N2

21
C[C@@H]1CCC[C@H]1C=[N+]=[N-] C7H12N2
H 1.61 -1.32 2.06
H 1.30 1.47 1.64
H 0.65 -1.18 -0.91
C -0.31 -1.37 1.01
H -1.33 -0.39 -2.20
C -1.45 -0.90 -1.24
C -0.20 -0.74 -0.38
H 2.18 0.39 0.58
H 0.36 -0.37 2.83
N -0.12 2.47 -1.72
H -0.74 1.19 0.35
N -0.79 3.30 -2.12
C 0.77 -0.66 1.86
H -0.18 -2.45 0.99
H -1.67 -1.95 -1.43
H 1.54 1.34 -1.76
C 0.15 0.71 -0.06
C 1.21 0.57 1.04
H -1.30 -1.17 1.41
C 0.62 1.52 -1.23
H -2.31 -0.47 -0.73

Rotational constants (GHz): 2.859, 1.074, 0.846

## CC(=O)NCC(=O)Cl, C4H6ClNO2

14
CC(=O)NCC(=O)Cl C4H6ClNO2
H -1.70 -1.52 0.79
H 3.07 0.50 0.19
C 2.25 0.26 -0.48
C -2.15 0.24 -0.31
H -1.22 -0.03 1.58
O -1.86 0.68 -1.37
H 0.24 -1.30 -0.65
H 2.40 -0.72 -0.92
C -1.25 -0.55 0.63
N 0.09 -0.68 0.12
H 2.24 1.01 -1.27
Cl -3.77 0.43 0.38
C 0.96 0.37 0.29
O 0.70 1.30 1.02

Rotational constants (GHz): 4.384, 0.812, 0.789

## C=C(/C=C/c1ccncc1)COC, C11H13NO

26
C=C(/C=C/c1ccncc1)COC C11H13NO
C -0.12 -0.56 0.02
H 0.90 -2.46 1.60
C 1.93 -3.00 -2.00
H -0.43 -0.56 1.06
H -0.74 3.63 2.15
O -0.93 1.57 2.06
C -1.65 2.55 -1.22
H -0.17 0.49 -1.80
H -2.56 2.47 1.16
H 2.24 -3.20 -3.02
H 0.46 2.80 1.13
C -1.91 1.59 1.05
C 1.17 -2.59 0.56
H 0.55 2.65 2.90
H 2.35 -4.35 0.92
H -1.29 2.54 -2.23
C 0.72 -1.68 -0.40
H -2.28 3.38 -0.92
C 1.12 -1.92 -1.72
H 0.80 -1.27 -2.53
H -2.52 0.70 1.21
C -0.13 2.73 2.05
N 2.37 -3.87 -1.08
C 1.99 -3.65 0.18
C -0.50 0.46 -0.77
C -1.35 1.57 -0.35

Rotational constants (GHz): 1.809, 0.363, 0.319